Dissociation curves, calculated (gas phase, molecules kept rigid in the shapes that they have in contact, zero with the same shapes far apart, ±0.4 kJ/mol)

NC(N)=[NH2+] (guanidinium) and [SiH4], H···Si:

distance (Å): energy (kJ/mol)
- 2.68: -12.2
- 2.88: -20.2
- 3.08: -22.1
- 3.28: -21.0
- 3.48: -18.7
- 3.78: -14.9
- 4.08: -11.6
- 4.58: -7.7
- 5.08: -5.3
- 6.08: -2.8
- 7.08: -1.6
- 9.08: -0.8

C/C=C/P(C)C and O=c1cccc[nH]1 (2-pyridone), P···H:

- 2.05: -20.8
- 2.25: -35.5
- 2.45: -38.9
- 2.65: -36.8
- 2.85: -32.6
- 3.15: -25.4
- 3.45: -19.2
- 3.95: -11.7
- 4.45: -7.2
- 5.45: -2.9
- 6.45: -1.3
- 8.45: -0.4

O=C(Br)CS and FC(F)F (fluoroform), O···C:

- 2.68: -6.5
- 2.88: -15.6
- 3.08: -17.6
- 3.28: -16.5
- 3.48: -14.4
- 3.78: -11.0
- 4.08: -8.1
- 4.58: -4.9
- 5.08: -3.0
- 6.08: -1.3
- 7.08: -0.7
- 9.08: -0.2

C/N=C(/C)SC and N#Cc1ccccc1 (benzonitrile), S···N:

- 3.30: -19.0
- 3.50: -28.1
- 3.70: -30.3
- 3.90: -29.0
- 4.10: -26.2
- 4.40: -21.2
- 4.70: -16.7
- 5.20: -11.1
- 5.70: -7.5
- 6.70: -3.8
- 7.70: -2.1
- 9.70: -0.9

CC(C)(C)CP and C (methane), P···C:

- 3.84: -2.4
- 4.04: -4.4
- 4.24: -4.9
- 4.44: -4.6
- 4.64: -4.0
- 4.94: -3.1
- 5.24: -2.2
- 5.74: -1.3
- 6.24: -0.8
- 7.24: -0.3
- 8.24: -0.2
- 10.24: 0.0

OO (hydrogen peroxide) and OCCO (ethylene glycol), H···O:

- 1.42: -9.2
- 1.62: -33.3
- 1.82: -38.4
- 2.02: -35.8
- 2.22: -30.7
- 2.52: -22.9
- 2.82: -16.6
- 3.32: -9.9
- 3.82: -6.1
- 4.82: -2.7
- 5.82: -1.4
- 7.82: -0.5